Acidities, calculated (isolated molecules, 298.15 K, ±1.9 kJ/mol)

**NNc1ccncn1**

ion formed,atom,deprotonation enthalpy (kJ/mol)
N[N-]c1ccncn1,N,1453.8
[NH-]Nc1ccncn1,N,1540.8

**NNc1ccno1**

ion formed,atom,deprotonation enthalpy (kJ/mol)
N[N-]c1ccno1,N,1473.3
[NH-]Nc1ccno1,N,1561.5

**NNc1ccsn1**

ion formed,atom,deprotonation enthalpy (kJ/mol)
[NH-]Nc1ccsn1,N,1585.2

**NNc1cnc[nH]1**

ion formed,atom,deprotonation enthalpy (kJ/mol)
NNc1cnc[n-]1,N,1441.5
N[N-]c1cnc[nH]1,N,1516.9
[NH-]Nc1cnc[nH]1,N,1561.9

**NNc1cncc(O)c1**

ion formed,atom,deprotonation enthalpy (kJ/mol)
NNc1cncc([O-])c1,O,1431.1
N[N-]c1cncc(O)c1,N,1485.5
[NH-]Nc1cncc(O)c1,N,1562.4

**NNc1cnccn1**

ion formed,atom,deprotonation enthalpy (kJ/mol)
N[N-]c1cnccn1,N,1463.8
[NH-]Nc1cnccn1,N,1554.2